A relaxed molecule, calculated positions (Å). Atoms in the order of the SMILES, hydrogens last

N#Cc1ccc(C[C@H](O)CCO)cc1

atom  x (Å)   y (Å)   z (Å)
N1    -2.239  2.544   4.696
C2    -1.906  2.230   3.632
C3    -1.491  1.842   2.315
C4    -0.327  2.380   1.765
C5    0.065   2.000   0.490
C6    -0.684  1.088   -0.254
C7    -0.229  0.665   -1.623
C8    0.352   -0.747  -1.673
O9    -0.727  -1.646  -1.484
C10   1.459   -0.967  -0.648
C11   2.239   -2.242  -0.879
O12   1.335   -3.344  -0.776
C13   -1.849  0.560   0.308
C14   -2.253  0.930   1.581
H15   0.256   3.088   2.335
H16   0.966   2.422   0.065
H17   -1.069  0.691   -2.319
H18   0.525   1.364   -1.988
H19   0.777   -0.888  -2.677
H20   -0.342  -2.511  -1.299
H21   2.162   -0.131  -0.692
H22   1.023   -0.978  0.352
H23   2.698   -2.226  -1.872
H24   3.033   -2.339  -0.135
H25   1.804   -4.154  -0.981
H26   -2.428  -0.155  -0.257
H27   -3.154  0.519   2.013

C8 [C@H]: H19, O9, C10 anticlockwise seen from C7